**Proton affinities (computed, gas phase, 298.15 K, from a machine-learned potential, ±2 kJ/mol)**

CC1CCN(N)CC1

ion formed: atom | proton affinity (kJ/mol)
CC1CC[NH+](N)CC1: N | 950.9
CC1CCN([NH3+])CC1: N | 910.7

NCc1ccc2ccc(C3CC3)cc2n1

NCc1ccc2ccc(C3CC3)cc2[nH+]1: N | 1010.2
[NH3+]Cc1ccc2ccc(C3CC3)cc2n1: N | 972.6

NCCOCC(N)=O

NC(=O)COCC[NH3+]: N | 978.6

COC(=O)N1CC1C(N)=O

COC(=O)N1CC1C(N)=[OH+]: O | 891.3

CN(C)c1cccc(CSC2CCc3ocnc32)c1

C[NH+](C)c1cccc(CSC2CCc3ocnc32)c1: N | 988.7
CN(C)c1cccc(CSC2CCc3oc[nH+]c32)c1: N | 961.0
CN(C)c1cccc(C[SH+]C2CCc3ocnc32)c1: S | 893.7

c1ccc(CN2CCNCC2)cc1

c1ccc(C[NH+]2CCNCC2)cc1: N | 980.7
c1ccc(CN2CC[NH2+]CC2)cc1: N | 953.2